Car of single atoms of O and Si, Si15O11, calculated

Start (Å):
O (-5.94, -0.01, 0.05); Si (-4.08, 0.02, -0.03); O (-2.42, -0.06, 0.02); O (-0.57, -0.02, -0.07); Si (1.06, 0.04, 0.05); Si (2.81, 0.03, -0.14); O (4.60, -0.10, 0.03); O (5.89, 0.43, 0.00); Si (5.98, 2.16, -0.01); Si (4.36, 2.37, -0.04); O (2.75, 2.54, 0.00); O (2.09, 4.13, -0.05); O (0.70, 4.66, 0.00); Si (-1.01, 4.74, 0.00); O (-2.58, 4.28, -0.03); Si (-3.32, 2.74, -0.00); O (-4.76, 2.38, -0.09); Si (-5.91, 1.72, -0.04); Si (-1.94, -1.70, 0.02); O (-5.22, -1.87, -0.11); Si (-4.41, -3.20, -0.02); Si (-2.79, -3.22, -0.00); Si (5.31, -1.89, 0.05); Si (1.86, -1.83, -0.02); Si (2.85, -3.18, -0.07); Si (4.26, -3.15, 0.01)

Relaxed: Si15O11
Energy released: 7606 kJ/mol, ±2%


House of single atoms of Zn, Zn16

Start (Å):
Zn -4.47 -0.09 0.06
Zn -2.43 -0.06 0.01
Zn -0.29 -0.02 -0.02
Zn 1.88 0.01 -0.05
Zn 3.90 0.03 0.05
Zn 4.47 1.58 -0.11
Zn 4.55 3.55 -0.03
Zn 4.62 5.73 -0.06
Zn 3.21 7.24 0.13
Zn 1.68 8.82 -0.01
Zn 0.13 10.32 0.00
Zn -1.34 9.30 0.06
Zn -2.84 7.63 -0.03
Zn -4.21 6.27 -0.02
Zn -4.51 4.24 0.10
Zn -4.61 2.18 0.00

Relaxed: 2 Zn3, Zn2 and 8 Zn
Energy released: 1684 kJ/mol, ±2%

Relaxed positions (Å):
Zn -6.11 -2.69 0.10
Zn -3.31 -1.79 0.01
Zn -0.29 -1.92 -0.04
Zn 2.71 -1.72 -0.09
Zn 5.32 -3.03 0.21
Zn 5.12 -0.13 -0.30
Zn 5.95 3.02 -0.02
Zn 5.58 6.47 -0.07
Zn 4.05 9.62 0.12
Zn 1.63 11.91 0.03
Zn 0.45 14.69 0.00
Zn -1.32 12.26 0.09
Zn -3.53 9.79 -0.03
Zn -5.14 6.71 -0.02
Zn -5.94 3.37 0.11
Zn -5.44 0.18 -0.02

Heated to 2200 K, 1.5 ps at each temperature: 16 Zn


Pair of linked rings of single atoms of O, O24

Start (Å):
O 2.81 0.02 -0.02
O 2.37 1.55 -0.12
O 1.37 2.33 -0.02
O -0.02 2.67 0.08
O -1.44 2.35 -0.05
O -2.34 1.29 0.09
O -2.62 0.05 -0.03
O -2.29 -1.30 -0.02
O -1.52 -2.47 -0.04
O 0.02 -2.70 -0.05
O 1.40 -2.25 0.06
O 2.41 -1.36 -0.09
O 5.69 0.01 0.04
O 5.13 0.08 1.41
O 4.11 0.09 2.19
O 2.84 0.12 2.69
O 1.41 -0.00 2.44
O 0.54 -0.03 1.36
O 0.20 -0.12 -0.10
O 0.45 -0.02 -1.29
O 1.47 -0.06 -2.49
O 2.85 -0.02 -2.70
O 4.07 -0.01 -2.27
O 5.13 -0.03 -1.35

Relaxed: 4 O3 and 6 O2
Energy released: 39.5 eV, ±2%

Relaxed positions (Å):
O 3.31 -1.19 -0.10
O 3.21 1.74 -1.06
O 2.35 1.86 -0.22
O -0.45 2.85 0.47
O -1.27 3.74 0.46
O -3.61 1.64 1.23
O -2.94 0.75 0.77
O -2.44 -2.32 0.53
O -1.50 -3.18 0.57
O -0.87 -3.40 -0.51
O 2.06 -2.67 -1.07
O 3.22 -2.29 -0.74
O 7.36 0.43 -0.93
O 5.50 0.94 1.79
O 4.32 0.92 2.06
O 1.34 0.58 2.67
O 0.26 0.03 3.06
O -0.79 0.74 3.04
O -0.11 -0.35 0.06
O -0.26 0.01 -1.08
O 1.95 -0.31 -3.15
O 3.02 0.08 -3.71
O 4.11 -0.38 -3.25
O 6.28 -0.04 -1.20